## Electron affinities of radicals (calculated, isolated molecules, 298.15 K, from a machine-learned potential, ±2 kJ/mol)

radical: anion, electron affinity (kJ/mol)
- O=C([CH]Cl)OCc1ccccc1: O=C([CH-]Cl)OCc1ccccc1, 200